Conformers (calculated, isolated molecules, atoms numbered as in the SMILES, hydrogens last, from a machine-learned potential, ±0.4 kJ/mol)

OB(O)/C=C/C=C\C=C/Oc1ccccc1

conformer: shape, energy above the lowest (kJ/mol)
1: H17-O1-B2-O3 180°; O1-B2-O3-H18 0°; O1-B2-C4-C5 178°; C4-C5-C6-C7 179°; C6-C7-C8-C9 -178°, 0.00
2: H17-O1-B2-O3 179°; O1-B2-O3-H18 0°; O1-B2-C4-C5 -4°; C4-C5-C6-C7 180°; C6-C7-C8-C9 -177°, 2.90
3: H17-O1-B2-O3 0°; O1-B2-O3-H18 0°; O1-B2-C4-C5 180°; C4-C5-C6-C7 180°; C6-C7-C8-C9 -178°, 10.96

OB(O)/C=C/C=C\C=C\Oc1ccccc1

1: H17-O1-B2-O3 0°; O1-B2-O3-H18 -180°; O1-B2-C4-C5 -1°; C4-C5-C6-C7 179°; C6-C7-C8-C9 -178°, 0.00
2: H17-O1-B2-O3 -179°; O1-B2-O3-H18 2°; O1-B2-C4-C5 -175°; C4-C5-C6-C7 168°; C6-C7-C8-C9 -40°, 8.34
3: H17-O1-B2-O3 0°; O1-B2-O3-H18 0°; O1-B2-C4-C5 0°; C4-C5-C6-C7 180°; C6-C7-C8-C9 -178°, 12.33
4: H17-O1-B2-O3 0°; O1-B2-O3-H18 0°; O1-B2-C4-C5 0°; C4-C5-C6-C7 179°; C6-C7-C8-C9 -179°, 12.41
5: H17-O1-B2-O3 0°; O1-B2-O3-H18 -179°; O1-B2-C4-C5 2°; C4-C5-C6-C7 38°; C6-C7-C8-C9 -176°, 14.03